**Proton affinities (calculated, gas phase, 298.15 K, from a machine-learned potential, ±2 kJ/mol)**

CC(C)c1cc(Cc2ccccc2)[nH]n1:

| ion formed | atom | proton affinity (kJ/mol) |
| --- | --- | --- |
| CC(C)c1cc(Cc2ccccc2)[nH][nH+]1 | N | 957 |

CC(C)c1cc(Cl)n[nH]1:

| ion formed | atom | proton affinity (kJ/mol) |
| --- | --- | --- |
| CC(C)c1cc(Cl)[nH+][nH]1 | N | 901 |